Conformers, calculated (gas phase, atoms numbered as in the SMILES, hydrogens last, machine-learned potential, ±0.4 kJ/mol)

COC(=O)c1cc(/N=C\c2ccccc2)cc(CN)c1C#N

| conformer | shape | energy above the lowest (kJ/mol) |
| --- | --- | --- |
| 1 | C1-O2-C3-O4 -2°; O2-C3-C5-C6 172°; C6-C7-N8-C9 -122°; N8-C9-C10-C11 31°; C16-C17-C18-N19 -10° | 0.00 |
| 2 | C1-O2-C3-O4 1°; O2-C3-C5-C6 -171°; C6-C7-N8-C9 66°; N8-C9-C10-C11 31°; C16-C17-C18-N19 -7° | 0.04 |
| 3 | C1-O2-C3-O4 2°; O2-C3-C5-C6 -162°; C6-C7-N8-C9 -115°; N8-C9-C10-C11 -160°; C16-C17-C18-N19 -101° | 1.18 |
| 4 | C1-O2-C3-O4 -1°; O2-C3-C5-C6 -12°; C6-C7-N8-C9 120°; N8-C9-C10-C11 -31°; C16-C17-C18-N19 10° | 2.03 |
| 5 | C1-O2-C3-O4 0°; O2-C3-C5-C6 7°; C6-C7-N8-C9 69°; N8-C9-C10-C11 -154°; C16-C17-C18-N19 102° | 2.14 |

COC(=O)c1cc(N[C@H]2CCC[C@@H](C)C2)cc(OC)c1

| conformer | shape | energy above the lowest (kJ/mol) |
| --- | --- | --- |
| 1 | C1-O2-C3-O4 0°; O2-C3-C5-C6 -179°; C6-C7-N8-C9 154°; C7-N8-C9-C10 176°; C16-C17-O18-C19 1°; N8 on C9 equatorial; C14 on C13 equatorial | 0.00 |
| 2 | C1-O2-C3-O4 0°; O2-C3-C5-C6 0°; C6-C7-N8-C9 166°; C7-N8-C9-C10 88°; C16-C17-O18-C19 0°; N8 on C9 equatorial; C14 on C13 equatorial | 3.04 |
| 3 | C1-O2-C3-O4 0°; O2-C3-C5-C6 3°; C6-C7-N8-C9 -25°; C7-N8-C9-C10 -49°; C16-C17-O18-C19 180°; N8 on C9 equatorial; C14 on C13 equatorial | 11.77 |
| 4 | C1-O2-C3-O4 0°; O2-C3-C5-C6 0°; C6-C7-N8-C9 -152°; C7-N8-C9-C10 -84°; C16-C17-O18-C19 -2°; N8 on C9 equatorial; C14 on C13 equatorial | 16.25 |
| 5 | C1-O2-C3-O4 0°; O2-C3-C5-C6 0°; C6-C7-N8-C9 166°; C7-N8-C9-C10 83°; C16-C17-O18-C19 180° | 20.40 |

COC(=O)c1cc(NN)c(C(=O)Nc2cc(O)c(F)cn2)c(F)n1

| conformer | shape | energy above the lowest (kJ/mol) |
| --- | --- | --- |
| 1 | C1-O2-C3-O4 0°; O2-C3-C5-C6 178°; C6-C7-N8-N9 1°; C7-N8-N9-H30 120°; C7-C10-C11-O12 -3°; hydrogen bond N8-H···O12 1.78 Å | 0.00 |
| 2 | C1-O2-C3-O4 0°; O2-C3-C5-C6 -4°; C6-C7-N8-N9 0°; C7-N8-N9-H30 -59°; C7-C10-C11-O12 -6°; hydrogen bond N8-H···O12 1.81 Å | 8.32 |
| 3 | C1-O2-C3-O4 0°; O2-C3-C5-C6 177°; C6-C7-N8-N9 -1°; C7-N8-N9-H30 123°; C7-C10-C11-O12 -10°; hydrogen bond N8-H···O12 1.80 Å | 8.55 |
| 4 | C1-O2-C3-O4 0°; O2-C3-C5-C6 178°; C6-C7-N8-N9 -1°; C7-N8-N9-H30 62°; C7-C10-C11-O12 -7°; hydrogen bond N8-H···O12 1.81 Å | 9.19 |